Calculated conformers of CSC[C@@H](CCN)N(C)C (gas phase, atoms numbered as in the SMILES, hydrogens last, ±0.004 eV)

conformer: shape | ΔE (eV)
- 1: C1-S2-C3-C4 76°; S2-C3-C4-C5 74°; C3-C4-C5-C6 -172°; C4-C5-C6-N7 -77°; C5-C6-N7-H21 50° | 0.000
- 2: C1-S2-C3-C4 -101°; S2-C3-C4-C5 68°; C3-C4-C5-C6 -176°; C4-C5-C6-N7 -78°; C5-C6-N7-H21 68°; hydrogen bond N7-H···N8 2.28 Å | 0.005
- 3: C1-S2-C3-C4 179°; S2-C3-C4-C5 70°; C3-C4-C5-C6 173°; C4-C5-C6-N7 52°; C5-C6-N7-H21 -77° | 0.006
- 4: C1-S2-C3-C4 65°; S2-C3-C4-C5 48°; C3-C4-C5-C6 60°; C4-C5-C6-N7 72°; C5-C6-N7-H21 -62°; hydrogen bond N7-H···N8 2.29 Å | 0.031
- 5: C1-S2-C3-C4 179°; S2-C3-C4-C5 72°; C3-C4-C5-C6 -178°; C4-C5-C6-N7 173°; C5-C6-N7-H21 64° | 0.057